## Calculated reaction energies (isolated molecules, 298.15 K, ±3 kJ/mol)

reaction: type | reaction enthalpy (kJ/mol) | ΔG (kJ/mol)
CSc1nc(F)co1 + OO ⇌ CS(=O)c1nc(F)co1 + O: oxidation of the sulfur atom with hydrogen peroxide | -178.0 | -172.3
CSc1nc(F)co1 + ClCl ⇌ Fc1coc(SCCl)n1 + Cl: chlorination of a saturated carbon | -102.3 | -99.4
CSc1nc(O)co1 + O[N+](=O)[O-] ⇌ CSc1nc(O)c([N+](=O)[O-])o1 + O: nitration of the aromatic ring with nitric acid | -118.9 | -110.9
CSc1nc(O)co1 + ClCl ⇌ CSc1nc(O)c(Cl)o1 + Cl: chlorination of the aromatic ring | -101.5 | -100.2
CSc1nc(S)co1 + OO ⇌ CS(=O)c1nc(S)co1 + O: oxidation of the sulfur atom with hydrogen peroxide | -178.8 | -173.1
CSc1nc(S)co1 + O[N+](=O)[O-] ⇌ CSc1nc(S)c([N+](=O)[O-])o1 + O: nitration of the aromatic ring with nitric acid | -107.7 | -99.3
Cc1coc(C(=O)O)n1 + C ⇌ Cc1coc(C)n1 + O=CO: exchange of groups with methane | 6.8 | -3.6
Cc1coc(C(=O)O)n1 + CO ⇌ COC(=O)c1nc(C)co1 + O: esterification with methanol | -17.2 | -13.5
Cc1coc(C(C)C)n1 + C ⇌ CCC + Cc1coc(C)n1: exchange of groups with methane | 14.9 | 6.3
Cc1coc(C)n1 + ClCl ⇌ Cc1coc(CCl)n1 + Cl: chlorination of a saturated carbon | -100.6 | -98.2
Cc1coc(C)n1 + ClCl ⇌ Cc1nc(C)c(Cl)o1 + Cl: chlorination of the aromatic ring | -109.6 | -108.3
Cc1coc(C=O)n1 + C ⇌ C=O + Cc1coc(C)n1: exchange of groups with methane | 24.2 | 17.4
Cc1coc(C=O)n1 + O[N+](=O)[O-] ⇌ Cc1nc(C=O)oc1[N+](=O)[O-] + O: nitration of the aromatic ring with nitric acid | -89.6 | -85.9
Cc1coc(CN)n1 + ClCl ⇌ Cc1coc(C(N)Cl)n1 + Cl: chlorination of a saturated carbon | -131.1 | -126.9
Cc1coc(CN)n1 + O[N+](=O)[O-] ⇌ Cc1nc(CN)oc1[N+](=O)[O-] + O: nitration of the aromatic ring with nitric acid | -101.8 | -97.8
Cc1coc(Cl)n1 + O[N+](=O)[O-] ⇌ Cc1nc(Cl)oc1[N+](=O)[O-] + O: nitration of the aromatic ring with nitric acid | -94.3 | -90.7
Cc1coc(N(C)C)n1 + ClCl ⇌ Cc1nc(N(C)C)oc1Cl + Cl: chlorination of the aromatic ring | -109.7 | -108.4
Cc1coc(N(C)C)n1 + ClCl ⇌ CN(C)c1nc(CCl)co1 + Cl: chlorination of a saturated carbon | -109.2 | -107.6
Cc1coc(O)n1 + O[N+](=O)[O-] ⇌ Cc1nc(O)oc1[N+](=O)[O-] + O: nitration of the aromatic ring with nitric acid | -101.5 | -98.0
Cc1coc(O)n1 + ClCl ⇌ Cc1nc(O)oc1Cl + Cl: chlorination of the aromatic ring | -106.7 | -105.6
Cc1coc([N+](=O)[O-])n1 + O[N+](=O)[O-] ⇌ Cc1nc([N+](=O)[O-])oc1[N+](=O)[O-] + O: nitration of the aromatic ring with nitric acid | -82.7 | -78.8
Cc1coc([N+](=O)[O-])n1 + 3 [H][H] ⇌ Cc1coc(N)n1 + 2 O: reduction of the nitro group with hydrogen | -522.7 | -508.0